Reaction enthalpies from bond strengths, calculated (isolated molecules, 298.15 K, bond dissociation enthalpies in kcal/mol, from a machine-learned potential, ±0.5 kcal/mol):

CC(C)C=CC(=O)O + ClCl (chlorine) -> CC(Cl)C=CC(=O)O + CCl (chloromethane); broken C-C in CC(C)C=CC(=O)O 72.1, Cl-Cl in ClCl (chlorine) 57.8; formed C-Cl in CC(Cl)C=CC(=O)O 66.8, C-Cl in CCl (chloromethane) 83.6; ΔH 129.9 - 150.4 = -20.5 kcal/mol